**Acidities (calculated, gas phase, 298.15 K, ±1.9 kJ/mol)**

CP(C)CCCN

ion formed: atom, deprotonation enthalpy (kJ/mol)
CP(C)CCC[NH-]: N, 1643.7

CP(C)CCS(C)=O

CP(C)C[CH-]S(C)=O: C, 1554.7
[CH2-]S(=O)CCP(C)C: C, 1558.2

CS(=O)(=O)CCBr

[CH2-]S(=O)(=O)CCBr: C, 1496.6

CS(=O)(=O)CCC=O

CS(=O)(=O)C[CH-]C=O: C, 1432.9
CS(=O)(=O)[CH-]CC=O: C, 1502.5
[CH2-]S(=O)(=O)CCC=O: C, 1509.0

CS(=O)(=O)CCCN

[CH2-]S(=O)(=O)CCCN: C, 1526.0
CS(=O)(=O)[CH-]CCN: C, 1532.9
CS(=O)(=O)CCC[NH-]: N, 1583.9

CS(=O)(=O)CCO

CS(=O)(=O)CC[O-]: O, 1496.4
[CH2-]S(=O)(=O)CCO: C, 1503.6
CS(=O)(=O)[CH-]CO: C, 1507.6

CS(=O)(=O)CCS

CS(=O)(=O)CC[S-]: S, 1416.5
CS(=O)(=O)[CH-]CS: C, 1500.4
[CH2-]S(=O)(=O)CCS: C, 1512.6

CS(=O)CCC(=O)O

CS(=O)CCC(=O)[O-]: O, 1401.0
CS(=O)C[CH-]C(=O)O: C, 1463.9
[CH2-]S(=O)CCC(=O)O: C, 1479.7
CS(=O)[CH-]CC(=O)O: C, 1511.3